A molecule relaxed and distorted: calculated positions (Å); atoms in the order of the SMILES, hydrogens last

# FC(F)(F)/C=C/[C@@H]1C[C@@H]1[C@H]1CO1

Relaxed:
atom x y z
F1 2.775 -1.661 0.500
C2 1.860 -2.562 0.137
F3 2.431 -3.363 -0.776
F4 1.614 -3.330 1.212
C5 0.609 -1.949 -0.383
C6 0.434 -0.631 -0.469
C7 -0.800 -0.024 -0.989
C8 -0.736 1.316 -1.689
C9 -1.440 1.205 -0.373
C10 -0.916 1.922 0.823
C11 -0.319 1.252 1.977
O12 0.497 1.940 1.016
H13 -0.151 -2.659 -0.679
H14 1.222 0.038 -0.152
H15 -1.511 -0.733 -1.392
H16 -1.316 1.450 -2.588
H17 0.227 1.805 -1.672
H18 -2.522 1.202 -0.415
H19 -1.382 2.888 0.994
H20 -0.221 0.174 1.963
H21 -0.359 1.720 2.951

0.361 eV higher:
atom x y z
F1 2.769 -1.647 0.510
C2 1.868 -2.538 0.165
F3 2.394 -3.366 -0.790
F4 1.618 -3.355 1.222
C5 0.603 -1.947 -0.349
C6 0.444 -0.614 -0.457
C7 -0.764 -0.046 -1.013
C8 -0.726 1.353 -1.712
C9 -1.462 1.221 -0.352
C10 -0.944 1.914 0.823
C11 -0.295 1.258 1.958
O12 0.502 1.981 1.038
H13 -0.128 -2.654 -0.645
H14 1.219 0.012 -0.111
H15 -1.531 -0.703 -1.380
H16 -1.333 1.447 -2.551
H17 0.206 1.801 -1.682
H18 -2.535 1.188 -0.411
H19 -1.399 2.883 0.990
H20 -0.205 0.154 1.954
H21 -0.359 1.730 2.926